# Binding of pairs of molecules, calculated (gas phase, best geometry found, against the relaxed molecules far apart, from a machine-learned potential, ±0.004 eV)

pair: binding energy (eV); closest contact
NC(=O)NBr with COC=O: 0.389; H···O 1.88 Å